**Bond dissociation enthalpies, computed (gas phase, 298.15 K, ±0.5 kcal/mol)**

[N-]=[N+]=COc1ccccc1

bond	radicals formed	bond dissociation enthalpy (kcal/mol)
C-H	[N-]=[N+]=COc1cc[c]cc1 + hydrogen atom ([H])	113.7
C-H	[N-]=[N+]=COc1[c]cccc1 + hydrogen atom ([H])	113.2
C-H	[N-]=[N+]=COc1c[c]ccc1 + hydrogen atom ([H])	112.6
C-H	[N-]=[N+]=[C]Oc1ccccc1 + hydrogen atom ([H])	85.4
C-O	[CH]=[N+]=[N-] + phenoxy radical ([O]c1ccccc1)	55.5
C-O	[N-]=[N+]=C[O] + phenyl radical ([c]1ccccc1)	50.0

Cc1cncnc1Cl

bond	radicals formed	bond dissociation enthalpy (kcal/mol)
C-H	Cc1cn[c]nc1Cl + hydrogen atom ([H])	109.8
C-C	methyl radical ([CH3]) + Clc1[c]cncn1	107.8
C-H	Cc1[c]ncnc1Cl + hydrogen atom ([H])	107.4
C-Cl	Cc1[c]ncnc1 + chlorine atom ([Cl])	92.6
C-H	[CH2]c1cncnc1Cl + hydrogen atom ([H])	91.0

N#Cc1cccc2ccc(Cl)cc12

bond	radicals formed	bond dissociation enthalpy (kcal/mol)
C-C	[C]#N + Clc1ccc2ccc[c]c2c1	134.2
C-H	N#Cc1cccc2ccc(Cl)[c]c12 + hydrogen atom ([H])	116.1
C-H	N#Cc1cccc2c[c]c(Cl)cc12 + hydrogen atom ([H])	114.8
C-H	N#Cc1[c]ccc2ccc(Cl)cc12 + hydrogen atom ([H])	114.6
C-H	N#Cc1c[c]cc2ccc(Cl)cc12 + hydrogen atom ([H])	113.8
C-H	N#Cc1cccc2[c]cc(Cl)cc12 + hydrogen atom ([H])	113.7
C-H	N#Cc1cc[c]c2ccc(Cl)cc12 + hydrogen atom ([H])	113.5
C-Cl	N#Cc1cccc2cc[c]cc12 + chlorine atom ([Cl])	96.7

CC(=O)NC(CC=O)CCN

bond	radicals formed	bond dissociation enthalpy (kcal/mol)
N-H	CC(=O)[N]C(CC=O)CCN + hydrogen atom ([H])	108.1
N-H	CC(=O)NC(CC=O)CC[NH] + hydrogen atom ([H])	101.1
C-H	CC(=O)NC([CH]CN)CC=O + hydrogen atom ([H])	99.4
C-H	[CH2]C(=O)NC(CC=O)CCN + hydrogen atom ([H])	98.6
C-N	acetyl radical (C[C]=O) + [NH]C(CC=O)CCN	97.0
C-N	CC([NH])=O + NCC[CH]CC=O	96.2
C-H	CC(=O)NC(C[CH]N)CC=O + hydrogen atom ([H])	91.0
C-H	CC(=O)N[C](CC=O)CCN + hydrogen atom ([H])	91.0
C-H	CC(=O)NC([CH]C=O)CCN + hydrogen atom ([H])	90.2
C-C	methyl radical ([CH3]) + NCCC(CC=O)N[C]=O	88.3
C-H	CC(=O)NC(C[C]=O)CCN + hydrogen atom ([H])	88.2
C-N	[CH2]CC(CC=O)NC(C)=O + amino radical ([NH2])	85.6
C-C	[CH2]C(CCN)NC(C)=O + formyl radical ([CH]=O)	83.8
C-C	CC(=O)N[CH]CC=O + [CH2]CN	83.8
C-C	[CH2]C(CC=O)NC(C)=O + [CH2]N	83.1
C-C	CC(=O)N[CH]CCN + [CH2]C=O	74.5

O=P(O)(O)CC=CCC(F)(F)F

bond	radicals formed	bond dissociation enthalpy (kcal/mol)
C-F	O=P(O)(O)CC=CC[C](F)F + fluorine atom ([F])	128.3
O-P	O=[P](O)CC=CCC(F)(F)F + hydroxyl radical ([OH])	121.5
O-H	[O]P(=O)(O)CC=CCC(F)(F)F + hydrogen atom ([H])	115.6
C-H	O=P(O)(O)CC=[C]CC(F)(F)F + hydrogen atom ([H])	110.0
C-H	O=P(O)(O)C[C]=CCC(F)(F)F + hydrogen atom ([H])	109.5
C-C	[CH]=CCP(=O)(O)O + [CH2]C(F)(F)F	105.2
C-C	[CH2]P(=O)(O)O + [CH]=CCC(F)(F)F	102.5
C-H	O=P(O)(O)CC=C[CH]C(F)(F)F + hydrogen atom ([H])	88.4
C-H	O=P(O)(O)[CH]C=CCC(F)(F)F + hydrogen atom ([H])	87.8
C-C	[CH2]C=CCP(=O)(O)O + F[C](F)F	86.4
C-P	O=[P](O)O + [CH2]C=CCC(F)(F)F	78.3

CN(C)c1coc(S(C)(=O)=O)n1

bond	radicals formed	bond dissociation enthalpy (kcal/mol)
C-H	CN(C)c1[c]oc(S(C)(=O)=O)n1 + hydrogen atom ([H])	114.6
C-H	[CH2]S(=O)(=O)c1nc(N(C)C)co1 + hydrogen atom ([H])	104.8
C-N	C[N]C + CS(=O)(=O)c1n[c]co1	104.7
C-H	[CH2]N(C)c1coc(S(C)(=O)=O)n1 + hydrogen atom ([H])	92.8
C-S	CN(C)c1co[c]n1 + C[S](=O)=O	80.7
C-S	CN(C)c1coc([S](=O)=O)n1 + methyl radical ([CH3])	73.9
C-N	methyl radical ([CH3]) + C[N]c1coc(S(C)(=O)=O)n1	70.6

O=C(O)c1cccc(NCC2CC2)c1

bond	radicals formed	bond dissociation enthalpy (kcal/mol)
C-H	O=C(O)c1[c]ccc(NCC2CC2)c1 + hydrogen atom ([H])	114.8
C-H	O=C(O)c1[c]c(NCC2CC2)ccc1 + hydrogen atom ([H])	114.6
C-H	O=C(O)c1cc[c]c(NCC2CC2)c1 + hydrogen atom ([H])	112.8
C-H	O=C(O)c1c[c]cc(NCC2CC2)c1 + hydrogen atom ([H])	112.7
C-O	O=[C]c1cccc(NCC2CC2)c1 + hydroxyl radical ([OH])	109.3
C-H	O=C(O)c1cccc(NCC2[CH]C2)c1 + hydrogen atom ([H])	109.2
O-H	[O]C(=O)c1cccc(NCC2CC2)c1 + hydrogen atom ([H])	109.0
C-H	O=C(O)c1cccc(NC[C]2CC2)c1 + hydrogen atom ([H])	107.2
C-C	O=[C]O + [c]1cccc(NCC2CC2)c1	107.1
C-N	O=C(O)c1c[c]ccc1 + [NH]CC1CC1	101.8
C-C	[CH2]Nc1cccc(C(=O)O)c1 + [CH]1CC1	90.7
C-H	O=C(O)c1cccc(N[CH]C2CC2)c1 + hydrogen atom ([H])	90.5
N-H	O=C(O)c1cccc([N]CC2CC2)c1 + hydrogen atom ([H])	89.8
C-N	[NH]c1cccc(C(=O)O)c1 + [CH2]C1CC1	72.5